# Calculated proton affinities (isolated molecules, 298.15 K, from a machine-learned potential, ±2 kJ/mol)

## CN(C)C1CC(=O)N(Cc2ccccc2)C1

{"ion_formed": "C[NH+](C)C1CC(=O)N(Cc2ccccc2)C1", "atom": "N", "proton_affinity_kj_per_mol": 952}
{"ion_formed": "CN(C)C1CC(=[OH+])N(Cc2ccccc2)C1", "atom": "O", "proton_affinity_kj_per_mol": 928}

## CN(C)C1CC(=O)N(F)C1

{"ion_formed": "C[NH+](C)C1CC(=O)N(F)C1", "atom": "N", "proton_affinity_kj_per_mol": 905}
{"ion_formed": "CN(C)C1CC(=[OH+])N(F)C1", "atom": "O", "proton_affinity_kj_per_mol": 863}

## CN(C)C1CC(=O)N(N(C)C)C1

{"ion_formed": "CN(C)C1CC(=[OH+])N(N(C)C)C1", "atom": "O", "proton_affinity_kj_per_mol": 940}
{"ion_formed": "CN(C)C1CC(=O)N([NH+](C)C)C1", "atom": "N", "proton_affinity_kj_per_mol": 938}
{"ion_formed": "CN(C)N1CC([NH+](C)C)CC1=O", "atom": "N", "proton_affinity_kj_per_mol": 937}

## CN(C)C1CC(=O)N(O)C1

{"ion_formed": "C[NH+](C)C1CC(=O)N(O)C1", "atom": "N", "proton_affinity_kj_per_mol": 916}
{"ion_formed": "CN(C)C1CC(=[OH+])N(O)C1", "atom": "O", "proton_affinity_kj_per_mol": 888}